A distorted molecule: computed positions (Å), displacements from the relaxed shape (Å), forces (eV/Å, ±0.009) and work on the way back, half of force times distance (eV); atoms in the order of the SMILES, hydrogens last

**C=C[C@H](N/C=C\S)P(C)C**

C1: at (-2.26, -0.39, 0.86); moved by (0.07, 0.09, -0.06); force (-0.45, -6.74, 7.51); work (0.54)
C2: at (-1.13, -0.80, 1.50); moved by (0.03, 0.05, 0.06); force (-1.26, 1.54, -3.43); work (0.08)
C3: at (0.22, -0.34, 1.01); moved by (0.04, 0.01, 0.01); force (-1.92, 0.18, -2.29); work (0.05)
N4: at (0.05, 0.73, -0.06); moved by (-0.09, 0.02, -0.08); force (2.13, 0.05, 4.98); work (0.29)
C5: at (-0.24, 1.98, 0.44); moved by (-0.03, 0.00, 0.03); force (-0.51, -0.01, -2.38); work (0.03)
C6: at (-0.80, 2.94, -0.32); moved by (-0.01, 0.02, 0.04); force (-0.12, -0.46, 0.04); work (0.00)
S7: at (-1.22, 2.62, -1.99); moved by (-0.05, 0.03, 0.06); force (1.84, -0.24, -0.60); work (0.07)
P8: at (1.24, -1.77, 0.46); moved by (0.01, 0.04, -0.01); force (0.26, -0.75, 0.68); work (0.02)
C9: at (0.57, -2.12, -1.22); moved by (0.03, -0.03, -0.01); force (-0.33, 4.59, 0.34); work (0.08)
C10: at (2.79, -0.89, 0.12); moved by (0.02, 0.04, 0.09); force (-3.40, -2.38, -9.11); work (0.49)
H11: at (-3.20, -0.90, 1.27); moved by (0.05, 0.00, -0.01); force (1.28, 1.05, -0.84); work (-0.04)
H12: at (-2.37, 0.23, 0.15); moved by (0.02, -0.04, 0.01); force (-0.43, 4.72, -5.22); work (0.12)
H13: at (-1.19, -1.56, 2.21); moved by (-0.05, 0.04, -0.02); force (0.01, -1.04, 1.32); work (0.03)
H14: at (0.59, 0.08, 1.91); moved by (-0.12, 0.04, 0.03); force (1.59, 0.90, 0.74); work (0.07)
H15: at (-0.34, 0.47, -0.91); moved by (-0.06, 0.02, -0.04); force (-1.10, -0.53, -1.78); work (-0.06)
H16: at (0.07, 2.28, 1.41); moved by (0.01, 0.05, -0.02); force (0.42, -0.35, 0.92); work (0.02)
H17: at (-0.94, 3.92, 0.03); moved by (0.00, 0.00, 0.01); force (-0.07, 0.79, 0.39); work (0.00)
H18: at (-2.49, 2.72, -1.92); moved by (0.01, 0.03, 0.04); force (-1.88, 0.18, 0.18); work (0.00)
H19: at (-0.47, -2.34, -1.08); moved by (0.04, 0.02, 0.06); force (-0.63, -0.18, -0.19); work (0.02)
H20: at (0.69, -1.13, -1.86); moved by (0.04, 0.09, 0.00); force (-0.35, -2.02, 0.93); work (0.10)
H21: at (1.06, -2.89, -1.70); moved by (-0.02, 0.03, -0.03); force (1.17, -1.79, -0.93); work (0.02)
H22: at (2.62, -0.13, -0.70); moved by (0.04, -0.06, -0.10); force (0.24, -0.02, 1.58); work (0.07)
H23: at (3.24, -0.70, 0.92); moved by (-0.04, -0.09, -0.02); force (3.74, 2.46, 6.64); work (0.25)
H24: at (3.43, -1.60, -0.44); moved by (0.00, 0.02, 0.05); force (-0.25, 0.02, 0.51); work (-0.01)

Sum of the work: 2.25 eV. Energy above the relaxed shape: 2.14 eV